**Computed conformers of NC(=O)NC(=O)NN[C@H]1CCCNC1 (gas phase, atoms numbered as in the SMILES, hydrogens last, machine-learned potential, ±0.1 kcal/mol)**

{"conformer": "1", "shape": "H15-N1-C2-O3 159°; N1-C2-N4-C5 -178°; C2-N4-C5-O6 -178°; N4-C5-N7-N8 -176°; C5-N7-N8-C9 -80°; N8 on C9 axial; hydrogen bond N7-H···O3 1.93 Å", "energy_above_the_lowest_kcal_per_mol": 0.00}
{"conformer": "2", "shape": "H15-N1-C2-O3 2°; N1-C2-N4-C5 4°; C2-N4-C5-O6 -3°; N4-C5-N7-N8 12°; C5-N7-N8-C9 -84°; N8 on C9 axial; hydrogen bond N1-H···O6 1.91 Å", "energy_above_the_lowest_kcal_per_mol": 1.22}
{"conformer": "3", "shape": "H15-N1-C2-O3 13°; N1-C2-N4-C5 180°; C2-N4-C5-O6 -174°; N4-C5-N7-N8 -170°; C5-N7-N8-C9 -102°; N8 on C9 equatorial; hydrogen bond N7-H···O3 1.93 Å", "energy_above_the_lowest_kcal_per_mol": 1.25}
{"conformer": "4", "shape": "H15-N1-C2-O3 159°; N1-C2-N4-C5 -179°; C2-N4-C5-O6 -176°; N4-C5-N7-N8 -171°; C5-N7-N8-C9 -101°; N8 on C9 equatorial; hydrogen bond N7-H···O3 1.93 Å", "energy_above_the_lowest_kcal_per_mol": 1.48}
{"conformer": "5", "shape": "H15-N1-C2-O3 -170°; N1-C2-N4-C5 -18°; C2-N4-C5-O6 12°; N4-C5-N7-N8 -19°; C5-N7-N8-C9 100°; hydrogen bond N1-H···O6 1.90 Å; hydrogen bond N4-H···N13 1.95 Å", "energy_above_the_lowest_kcal_per_mol": 1.57}